**Deprotonation enthalpies of C=Cc1cccc(S(=O)(=O)NCC(=O)O)c1, computed (gas phase, 298.15 K, from a machine-learned potential, ±0.6 kcal/mol)**

ion formed	atom	deprotonation enthalpy (kcal/mol)
C=Cc1cccc(S(=O)(=O)NCC(=O)[O-])c1	O	322.3
C=Cc1cccc(S(=O)(=O)[N-]CC(=O)O)c1	N	326.8
C=Cc1cccc(S(=O)(=O)N[CH-]C(=O)O)c1	C	347.9